## Geometry (calculated, gas phase, Å, at the energy minimum)

34
C13H18N2O
C 1.905 2.473 -1.572
C -2.348 -3.351 1.144
C 2.029 1.226 -0.959
C 2.110 -0.034 -1.773
H 1.929 2.540 -2.653
C -1.201 -1.042 0.921
N -0.279 -0.482 -1.249
C 0.729 -0.470 -2.287
H -4.243 -2.443 1.884
H -2.412 0.482 1.526
O 0.615 -2.230 -0.108
H -0.870 0.959 1.260
H -1.415 -3.697 1.563
H 1.848 2.252 2.278
C -3.167 -2.376 1.946
H 0.806 -1.466 -2.720
H -2.782 -2.076 2.910
C 1.755 3.629 -0.814
C -2.412 -1.916 0.728
H 2.520 -0.839 -1.165
H -2.995 -1.679 -0.153
C -0.188 -1.312 -0.188
H 2.766 0.106 -2.634
H 1.613 4.453 1.165
H 0.384 0.214 -3.061
C 1.856 2.318 1.198
H 2.108 0.200 0.919
H -0.701 -1.353 1.845
C 2.005 1.164 0.435
H -0.874 0.320 -1.112
N -1.613 0.361 0.918
H -2.872 -4.073 0.538
H 1.665 4.588 -1.306
C 1.727 3.555 0.575

Structure: N[C@H](C(=O)NCCc1ccccc1)C1CC1

29
C10H13N3O3
H 1.197 -1.368 -0.805
N 2.069 -1.305 -0.291
H 3.628 0.038 0.012
N 2.770 0.485 -1.830
H -1.201 -1.246 -2.618
H 0.433 2.295 2.330
C -1.621 0.387 0.332
C -2.401 -0.568 0.985
C 2.619 -0.001 -0.391
H 1.046 -0.432 1.444
C -2.747 -1.758 0.354
C -1.169 1.634 1.039
C -1.197 0.127 -0.972
O 3.782 1.098 -2.109
N 1.055 0.570 1.353
H -2.582 -2.935 -1.436
O 1.721 2.212 -0.073
H -0.593 0.859 -1.494
C -1.538 -1.065 -1.607
H -0.327 0.789 2.852
H -1.982 2.059 1.630
C -2.312 -2.011 -0.944
C 1.743 1.057 0.305
H -2.745 -0.376 1.994
H -0.860 2.380 0.310
H 2.704 -2.012 -0.632
C 0.009 1.354 1.984
O 1.856 0.216 -2.594
H -3.357 -2.484 0.871

Structure: N[C@H](C(=O)NCCc1ccccc1)[N+](=O)[O-]